**Enthalpies of isomers (calculated, isolated molecules, 298.15 K)**

C12H24O (±1 kJ/mol)

| isomer | ΔH relative to the lowest isomer listed (kJ/mol) |
| --- | --- |
| CC(C)[C@H]1CCC[C@H](C(C)(C)C)O1 | 12 |
| CC(C)[C@H]1CCC[C@@H](C(C)(C)C)O1 | 0 |

C10H10N2 (±0.9 kJ/mol)

| isomer | ΔH relative to the lowest isomer listed (kJ/mol) |
| --- | --- |
| N#CC/C=C\c1ccc(N)cc1 | 7 |
| N#CC/C=C/c1ccc(N)cc1 | 0 |

C12H17N5O5 (±1.3 kJ/mol)

| isomer | ΔH relative to the lowest isomer listed (kJ/mol) |
| --- | --- |
| CC(=O)NCO[C@]1(O)C[C@H](COC(N)=O)c2cncnc2N1 | 4 |
| CC(=O)NCO[C@]1(O)C[C@@H](COC(N)=O)c2cncnc2N1 | 0 |

C7H12O3 (±1.9 kJ/mol)

| isomer | ΔH relative to the lowest isomer listed (kJ/mol) |
| --- | --- |
| C=C[C@H](CO)O/C=C\CO | 189 |
| C=C(C)C[C@](O)(C=O)OC | 106 |
| COC(=O)CCC[C@H]1CO1 | 95 |
| CC(=O)[C@H]1C[C@@H](CO)CO1 | 53 |
| COCC/C(O)=C/C(C)=O | 48 |
| O=C(O)[C@H](CO)CC1CC1 | 35 |
| CCC/C(O)=C/OC(C)=O | 11 |
| C=CCC[C@H](O)OC(C)=O | 0 |